**Reaction energies, computed (isolated molecules, 298.15 K, ±3 kJ/mol)**

reaction	type	heat of reaction (kJ/mol)	Gibbs energy of reaction (kJ/mol)
N#Cc1ccc2cc(NO)ccc2c1Cl + nitric acid, O[N+](=O)[O-] ⇌ N#Cc1ccc2c([N+](=O)[O-])c(NO)ccc2c1Cl + water, O	nitration of the aromatic ring with nitric acid	-102.4	-95.1
N#Cc1ccc2cc(NO)ccc2c1Cl + methane, C ⇌ hydrogen cyanide, C#N + Cc1ccc2cc(NO)ccc2c1Cl	exchange of groups with methane	29.8	27.0
N#Cc1ccc2cc(NO)ccc2c1Cl + chlorine, ClCl ⇌ N#Cc1c(Cl)cc2cc(NO)ccc2c1Cl + hydrogen chloride, Cl	chlorination of the aromatic ring	-112.0	-109.7
N#Cc1ccc2cc(NO)ccc2c1Cl + chlorine, ClCl ⇌ N#Cc1ccc2c(Cl)c(NO)ccc2c1Cl + hydrogen chloride, Cl	chlorination of the aromatic ring	-117.6	-114.8
COCNC(C(=O)O)c1ccc(C#N)cc1 ⇌ COCNCc1ccc(C#N)cc1 + carbon dioxide, O=C=O	loss of carbon dioxide	-25.9	-71.7
COCNC(C(=O)O)c1ccc(C#N)cc1 + methylamine, CN ⇌ CNC(=O)C(NCOC)c1ccc(C#N)cc1 + water, O	condensation of the acid with methylamine	-33.1	-30.2
COCNC(C(=O)O)c1ccc(C#N)cc1 + chlorine, ClCl ⇌ COC(Cl)NC(C(=O)O)c1ccc(C#N)cc1 + hydrogen chloride, Cl	chlorination of a saturated carbon	-136.9	-133.0
COCNC(C(=O)O)c1ccc(C#N)cc1 + chlorine, ClCl ⇌ N#Cc1ccc(C(NCOCCl)C(=O)O)cc1 + hydrogen chloride, Cl	chlorination of a saturated carbon	-128.1	-123.5
CC(=O)c1cccc(N(C)C)c1CO + hydrogen cyanide, C#N ⇌ CN(C)c1cccc(C(C)(O)C#N)c1CO	addition of hydrogen cyanide to the carbonyl group	-26.5	23.0
CC(=O)c1cccc(N(C)C)c1CO + chlorine, ClCl ⇌ CN(C)c1cccc(C(=O)CCl)c1CO + hydrogen chloride, Cl	chlorination of a saturated carbon	-101.1	-97.8
CC(=O)c1cccc(N(C)C)c1CO + water, O ⇌ CN(C)c1cccc(C(C)(O)O)c1CO	hydration of the carbonyl group	-0.7	49.1
CC(=O)c1cccc(N(C)C)c1CO + hydroxylamine, NO ⇌ CC(=NO)c1cccc(N(C)C)c1CO + water, O	oxime formation	-45.4	-39.5
NNC1(NCc2cnc[nH]2)CCCC1CO + nitric acid, O[N+](=O)[O-] ⇌ NNC1(NCc2cnc([N+](=O)[O-])[nH]2)CCCC1CO + water, O	nitration of the aromatic ring with nitric acid	-110.7	-103.9
NNC1(NCc2cnc[nH]2)CCCC1CO + chlorine, ClCl ⇌ NNC1(NCc2cnc(Cl)[nH]2)CCCC1CO + hydrogen chloride, Cl	chlorination of the aromatic ring	-116.4	-112.6
NNC1(NCc2cnc[nH]2)CCCC1CO + chlorine, ClCl ⇌ NNC1(NCc2cnc[nH]2)C(Cl)CCC1CO + hydrogen chloride, Cl	chlorination of a saturated carbon	-108.0	-105.9
NNC1(NCc2cnc[nH]2)CCCC1CO ⇌ NNC1(NCc2cnc[nH]2)CCCC1C=O + hydrogen, [H][H]	loss of hydrogen from the alcohol	76.1	40.4
COc1ccc(CC#CCC(C)=O)cc1 + nitric acid, O[N+](=O)[O-] ⇌ COc1ccc(CC#CCC(C)=O)cc1[N+](=O)[O-] + water, O	nitration of the aromatic ring with nitric acid	-104.9	-97.9
COc1ccc(CC#CCC(C)=O)cc1 + hydrogen, [H][H] ⇌ COc1ccc(CC=CCC(C)=O)cc1	hydrogenation of the C#C bond to C=C	-167.1	-129.1
COc1ccc(CC#CCC(C)=O)cc1 + hydrogen cyanide, C#N ⇌ COc1ccc(CC#CCC(C)(O)C#N)cc1	addition of hydrogen cyanide to the carbonyl group	-56.0	-5.2
COc1ccc(CC#CCC(C)=O)cc1 + chlorine, ClCl ⇌ COc1ccc(CC#CCC(C)=O)c(Cl)c1 + hydrogen chloride, Cl	chlorination of the aromatic ring	-124.8	-121.2
CN(C)C1C(=O)NC1CO + chlorine, ClCl ⇌ CN(C)C1C(=O)NC1C(O)Cl + hydrogen chloride, Cl	chlorination of a saturated carbon	-142.0	-139.0
CN(C)C1C(=O)NC1CO ⇌ C=C1NC(=O)C1N(C)C + water, O	loss of water	36.1	-14.2
CN(C)C1C(=O)NC1CO + chlorine, ClCl ⇌ CN(C)C1C(=O)NC1(Cl)CO + hydrogen chloride, Cl	chlorination of a saturated carbon	-138.2	-135.6
CN(C)C1C(=O)NC1CO ⇌ CN(C)C1C(=O)NC1C=O + hydrogen, [H][H]	loss of hydrogen from the alcohol	89.0	48.6
C#Cc1cccc(C(=O)CC=O)c1 + hydroxylamine, NO ⇌ C#Cc1cccc(C(CC=O)=NO)c1 + water, O	oxime formation	-48.7	-41.6
C#Cc1cccc(C(=O)CC=O)c1 + methane, C ⇌ acetylene, C#C + Cc1cccc(C(=O)CC=O)c1	exchange of groups with methane	30.1	26.8
C#Cc1cccc(C(=O)CC=O)c1 + hydroxylamine, NO ⇌ C#Cc1cccc(C(=O)CC=NO)c1 + water, O	oxime formation	-61.5	-55.4
C#Cc1cccc(C(=O)CC=O)c1 + hydrogen, [H][H] ⇌ C=Cc1cccc(C(=O)CC=O)c1	hydrogenation of the C#C bond to C=C	-174.8	-137.8
O=C(CC1CC1)NCC(F)(F)F + chlorine, ClCl ⇌ O=C(CC1CC1)NC(Cl)C(F)(F)F + hydrogen chloride, Cl	chlorination of a saturated carbon	-110.7	-107.5
O=C(CC1CC1)NCC(F)(F)F + methane, C ⇌ CCNC(=O)CC1CC1 + fluoroform, FC(F)F	exchange of groups with methane	32.1	23.4
O=C(CC1CC1)NCC(F)(F)F + water, O ⇌ NCC(F)(F)F + carboxymethylcyclopropane, O=C(O)CC1CC1	hydrolysis of the C(=O)-N bond	18.3	10.5
O=C(CC1CC1)NCC(F)(F)F + methane, C ⇌ ethylcyclopropane, CCC1CC1 + O=CNCC(F)(F)F	exchange of groups with methane	41.3	30.5
C#CC1CN(Cl)CCO1 + hydrogen, [H][H] ⇌ C=CC1CN(Cl)CCO1	hydrogenation of the C#C bond to C=C	-182.5	-144.8
C#CC1CN(Cl)CCO1 + chlorine, ClCl ⇌ C#CC1OCCN(Cl)C1Cl + hydrogen chloride, Cl	chlorination of a saturated carbon	-114.0	-111.5
C#CC1CN(Cl)CCO1 + methane, C ⇌ acetylene, C#C + CC1CN(Cl)CCO1	exchange of groups with methane	7.0	7.5
C#CC1CN(Cl)CCO1 + chlorine, ClCl ⇌ C#CC1(Cl)CN(Cl)CCO1 + hydrogen chloride, Cl	chlorination of a saturated carbon	-120.6	-117.3
CC(C)(C)C(N)C(=O)OCN + water, O ⇌ CC(C)(C)C(N)C(=O)O + NCO	hydrolysis of the C(=O)-O bond	23.7	16.0
CC(C)(C)C(N)C(=O)OCN + chlorine, ClCl ⇌ CC(C)(CCl)C(N)C(=O)OCN + hydrogen chloride, Cl	chlorination of a saturated carbon	-118.0	-116.5
CC(C)(C)C(N)C(=O)OCN + methane, C ⇌ CC(N)C(C)(C)C + NCOC=O	exchange of groups with methane	46.0	34.2
CC(C)(C)C(N)C(=O)OCN + chlorine, ClCl ⇌ CC(C)(C)C(N)C(=O)OC(N)Cl + hydrogen chloride, Cl	chlorination of a saturated carbon	-118.7	-116.7
CCC1C=C(OC)C1 + water, O ⇌ CCC1CC(OC)C1O	addition of water to the C=C bond	-42.3	3.6
CCC1C=C(OC)C1 + water, O ⇌ CCC1CC(O)(OC)C1	addition of water to the C=C bond	-74.7	-26.5
CCC1C=C(OC)C1 + bromine, BrBr ⇌ CCC1CC(Br)(OC)C1Br	addition of bromine to the C=C bond	-130.5	-80.0
CCC1C=C(OC)C1 + hydrogen bromide, Br ⇌ CCC1CC(OC)C1Br	addition of hydrogen bromide to the C=C bond	-74.3	-30.3
C=CCSC=CCC + hydrogen bromide, Br ⇌ C=CCSC(Br)CCC	addition of hydrogen bromide to the C=C bond	-70.1	-21.8
C=CCSC=CCC + 1,3-butadiene, C=CC=C ⇌ CCC=CSCC1CC=CCC1	Diels-Alder reaction with 1,3-butadiene	-165.2	-102.3
C=CCSC=CCC + bromine, BrBr ⇌ CCC=CSCC(Br)CBr	addition of bromine to the C=C bond	-122.7	-70.9
C=CCSC=CCC + hydrogen chloride, Cl ⇌ CCC=CSCC(C)Cl	addition of hydrogen chloride to the C=C bond	-73.8	-27.6